Effects of one substituent (computed, isolated molecules, 298.15 K, ±0.02 eV)

Bond dissociation enthalpy

| substituent | molecule | product | bond dissociation enthalpy (eV) |
| --- | --- | --- | --- |
| nitro | CC(C)COC(=O)NC[N+](=O)[O-] | CC(C)[CH]OC(=O)NC[N+](=O)[O-] + [H] | 4.303 |
| trifluoromethyl | CC(C)COC(=O)NCC(F)(F)F | CC(C)[CH]OC(=O)NCC(F)(F)F + [H] | 4.287 |
| acetamido | CC(=O)NCNC(=O)OCC(C)C | CC(=O)NCNC(=O)O[CH]C(C)C + [H] | 4.386 |
| carbamoyl | CC(C)COC(=O)NCC(N)=O | CC(C)[CH]OC(=O)NCC(N)=O + [H] | 4.282 |
| methoxycarbonyl | COC(=O)CNC(=O)OCC(C)C | COC(=O)CNC(=O)O[CH]C(C)C + [H] | 4.265 |

| substituent | molecule | product | bond dissociation enthalpy (eV) |
| --- | --- | --- | --- |
| ethyl | CCCCCC(F)(F)F | [CH2]CC + [CH2]CC(F)(F)F | 3.908 |
| formyl | O=CCCCC(F)(F)F | [CH2]C=O + [CH2]CC(F)(F)F | 3.617 |
| hydroxymethyl | OCCCCC(F)(F)F | [CH2]CO + [CH2]CC(F)(F)F | 3.918 |
| 4-aminophenyl | Nc1ccc(CCCC(F)(F)F)cc1 | [CH2]c1ccc(N)cc1 + [CH2]CC(F)(F)F | 3.368 |
| methyl | CCCCC(F)(F)F | [CH2]C + [CH2]CC(F)(F)F | 3.892 |

Hydrolysis of the C(=O)-N bond with O

| substituent | molecule | product | reaction enthalpy (eV) |
| --- | --- | --- | --- |
| benzyl | CN(CCc1ccccc1)C(=O)CC1CC1 | CNCCc1ccccc1 + O=C(O)CC1CC1 | 0.297 |
| H | CN(C)C(=O)CC1CC1 | CNC + O=C(O)CC1CC1 | 0.221 |
| chloro | CN(CCl)C(=O)CC1CC1 | CNCCl + O=C(O)CC1CC1 | 0.089 |
| amino | CN(CN)C(=O)CC1CC1 | CNCN + O=C(O)CC1CC1 | 0.250 |
| hydroxy | CN(CO)C(=O)CC1CC1 | CNCO + O=C(O)CC1CC1 | 0.241 |